**Computed geometry (gas phase, Å, at the energy minimum)**

NC[C@]1(S(N)(=O)=O)CCCCS1, C6H14N2O2S2:

26
NC[C@]1(S(N)(=O)=O)CCCCS1
C 0.036 1.219 1.950
H 0.438 -2.174 2.298
H 0.299 2.632 -1.808
H -0.389 2.037 2.528
N 0.577 1.845 -2.381
H 1.768 -0.607 0.770
S 1.329 0.730 -1.464
H -0.905 -0.136 3.339
H -1.016 -1.596 1.515
H 0.851 -0.136 3.381
C -0.013 -0.103 2.714
H -2.093 -0.678 -2.971
N -1.684 -0.099 -2.250
H 1.052 1.496 1.674
C 0.006 -1.319 1.780
H -0.230 -1.560 -1.978
S -0.927 1.152 0.421
H -2.453 0.313 -1.736
C -0.865 -0.925 -1.361
O 2.187 1.443 -0.568
O 1.853 -0.274 -2.335
H -1.461 -1.567 -0.705
H 1.010 -1.968 -0.031
C 0.058 -0.101 -0.460
C 0.803 -1.043 0.509
H -0.233 1.421 -2.832

Rotational constants (GHz): 1.090, 0.651, 0.592

C=C(C)CC(=O)O/N=C/C, C7H11NO2:

21
C=C(C)CC(=O)O/N=C/C
C 3.220 -0.569 -0.373
H -3.966 1.340 -0.536
H -2.941 -0.878 2.231
C -0.965 0.454 0.987
C 4.307 -1.128 -1.221
H 3.889 -1.582 -2.115
H -0.574 1.462 1.142
H 3.455 -0.076 0.567
H 5.005 -0.342 -1.507
O 1.166 -0.083 0.204
H -2.414 1.091 -1.348
H -4.351 -0.217 1.235
O -0.583 -0.677 -1.124
C -3.288 -0.241 1.429
H 4.869 -1.878 -0.664
C -0.159 -0.176 -0.129
C -2.438 0.486 0.703
H -0.754 -0.106 1.899
C -2.886 1.383 -0.410
H -2.604 2.418 -0.205
N 2.014 -0.681 -0.765

Rotational constants (GHz): 4.544, 0.507, 0.491

C=CCCC(=O)Cc1ccc([N+](=O)[O-])cc1, C12H13NO3:

29
C=CCCC(=O)Cc1ccc([N+](=O)[O-])cc1
C -2.160 -0.797 -0.001
N 0.545 4.009 1.584
C -0.345 -1.896 -1.459
C 3.130 -1.523 -0.961
C 0.959 -2.685 -1.395
H 0.741 -3.682 -1.009
C -0.827 0.547 1.650
H -1.022 -2.322 -2.207
H -1.950 1.549 -1.386
C -0.789 2.755 -0.053
C -0.157 2.786 1.179
C -0.163 1.700 2.042
H 0.344 1.769 2.991
H -2.866 -1.120 0.762
C -1.477 0.483 0.415
H -0.837 -0.316 2.302
H -0.759 3.624 -0.691
H 3.412 -1.603 -2.004
H 1.362 -2.795 -2.402
C -1.107 -1.884 -0.155
H 3.827 -1.038 -0.294
O -0.886 -2.669 0.740
O 1.089 4.014 2.678
C -1.449 1.592 -0.428
H -2.686 -0.646 -0.943
H -0.162 -0.862 -1.764
O 0.543 4.949 0.801
H 1.719 -1.925 0.530
C 1.973 -2.014 -0.520

Rotational constants (GHz): 0.859, 0.280, 0.247

Oc1ccc(-c2ccco2)s1, C8H6O2S:

17
Oc1ccc(-c2ccco2)s1
C 1.540 1.516 1.820
S 1.125 1.618 0.150
H 1.136 0.197 3.477
C -0.496 -0.353 -0.897
C -1.758 -1.814 -1.925
C -0.598 0.066 -2.189
O -1.202 -1.504 -0.721
C 0.990 0.432 2.434
C 0.186 0.166 0.263
O 2.338 2.492 2.315
H -1.725 -0.890 -3.889
H -0.141 0.946 -2.609
C -1.424 -0.891 -2.857
H -0.316 -1.246 1.800
H -2.353 -2.708 -1.948
H 2.488 2.318 3.247
C 0.210 -0.344 1.530

Rotational constants (GHz): 3.316, 0.553, 0.474

C/N=C(\C[Si](C)(C)C)C1CCC1, C10H21NSi:

33
C/N=C(\C[Si](C)(C)C)C1CCC1
H 3.844 -1.125 0.313
C -2.795 1.529 -2.288
C -1.014 -2.636 0.701
H 0.060 -2.797 0.591
H 3.790 0.485 -0.404
H 4.188 0.292 1.303
H -2.650 2.608 -2.282
H 1.456 2.448 0.358
H -0.781 1.588 -0.582
H 1.683 -1.987 2.370
H -1.259 -2.693 1.761
C -1.455 0.788 -2.486
H -1.542 -3.454 0.209
H -1.611 -0.209 -2.898
H 1.085 -1.662 -0.697
H 1.929 2.241 2.043
H -3.610 1.284 -2.965
H 0.263 1.938 1.556
H -0.664 1.291 -3.040
C 1.396 -0.941 2.481
H -3.219 1.598 -0.058
Si 1.749 0.045 0.937
H 1.954 -0.529 3.324
C 1.304 1.833 1.246
C -1.335 0.715 -0.937
C 3.559 -0.088 0.496
N -1.519 -1.385 0.175
C 0.760 -0.635 -0.523
H -3.371 0.001 -0.817
C -0.734 -0.535 -0.362
C -2.852 0.956 -0.855
H 0.335 -0.909 2.736
H 1.055 -0.057 -1.404

Rotational constants (GHz): 1.167, 0.493, 0.415